**Heats of reaction, computed (isolated molecules, 298.15 K, ±0.6 kcal/mol)**

| reaction | heat of reaction (kcal/mol) |
| --- | --- |
| Clc1c[nH]c(C2CC2)n1 + ClCl = Clc1c[nH]c(C2(Cl)CC2)n1 + Cl | -29.1 |
| Clc1c[nH]c(C2CC2)n1 + O[N+](=O)[O-] = O=[N+]([O-])c1[nH]c(C2CC2)nc1Cl + O | -27.0 |
| Clc1c[nH]c(C2CC2)n1 + ClCl = Clc1nc(C2CC2)[nH]c1Cl + Cl | -25.3 |
| Clc1c[nH]c(C2CC2)n1 + ClCl = Clc1c[nH]c(C2CC2Cl)n1 + Cl | -28.0 |
| Clc1c[nH]c(Cl)n1 + ClCl = Clc1nc(Cl)c(Cl)[nH]1 + Cl | -24.7 |
| Clc1c[nH]c(Cl)n1 + O[N+](=O)[O-] = O=[N+]([O-])c1[nH]c(Cl)nc1Cl + O | -24.4 |
| Clc1nc(Br)c[nH]1 + O[N+](=O)[O-] = O=[N+]([O-])c1[nH]c(Cl)nc1Br + O | -24.4 |
| Clc1nc(Br)c[nH]1 + ClCl = Clc1nc(Br)c(Cl)[nH]1 + Cl | -24.9 |
| Clc1nc(Br)c[nH]1 + Cl = Clc1c[nH]c(Cl)n1 + Br | 0.9 |